# Enthalpies of homolysis, computed (gas phase, 298.15 K, some bonds left out, ±0.5 kcal/mol)

## CCSc1nonc1O

| bond | radicals formed | enthalpy of homolysis (kcal/mol) |
| --- | --- | --- |
| C-C | methyl radical ([CH3]) + [CH2]Sc1nonc1O | 85.0 |
| C-S | ethyl radical ([CH2]C) + Oc1nonc1[S] | 71.4 |
| C-S | CC[S] + Oc1[c]non1 | 95.3 |
| C-O | CCSc1[c]non1 + hydroxyl radical ([OH]) | 118.2 |
| C-H | [CH2]CSc1nonc1O + hydrogen atom ([H]) | 101.0 |
| C-H | C[CH]Sc1nonc1O + hydrogen atom ([H]) | 95.1 |
| O-H | CCSc1nonc1[O] + hydrogen atom ([H]) | 89.4 |

## COC(=O)C(N)C1CC1

| bond | radicals formed | enthalpy of homolysis (kcal/mol) |
| --- | --- | --- |
| C-O | methoxy radical (C[O]) + NC([C]=O)C1CC1 | 99.9 |
| C-C | CO[C]=O + N[CH]C1CC1 | 85.5 |
| C-N | COC(=O)[CH]C1CC1 + amino radical ([NH2]) | 76.8 |
| C-C | COC(=O)[CH]N + [CH]1CC1 | 79.6 |
| C-H | [CH2]OC(=O)C(N)C1CC1 + hydrogen atom ([H]) | 99.5 |
| C-H | COC(=O)[C](N)C1CC1 + hydrogen atom ([H]) | 78.5 |
| N-H | COC(=O)C([NH])C1CC1 + hydrogen atom ([H]) | 101.1 |
| C-H | COC(=O)C(N)[C]1CC1 + hydrogen atom ([H]) | 107.3 |
| C-H | COC(=O)C(N)C1[CH]C1 + hydrogen atom ([H]) | 109.0 |

## N#CCOCC=O

| bond | radicals formed | enthalpy of homolysis (kcal/mol) |
| --- | --- | --- |
| C-C | [C]#N + [CH2]OCC=O | 113.7 |
| C-O | [CH2]C#N + [O]CC=O | 75.1 |
| C-O | N#CC[O] + [CH2]C=O | 78.9 |
| C-C | [CH2]OCC#N + formyl radical ([CH]=O) | 79.6 |
| C-H | N#C[CH]OCC=O + hydrogen atom ([H]) | 88.1 |
| C-H | N#CCO[CH]C=O + hydrogen atom ([H]) | 85.0 |
| C-H | N#CCOC[C]=O + hydrogen atom ([H]) | 89.2 |

## C1CCC2OCNC2C1

| bond | radicals formed | enthalpy of homolysis (kcal/mol) |
| --- | --- | --- |
| C-H | [CH]1CCC2OCNC2C1 + hydrogen atom ([H]) | 99.2 |
| C-H | [CH]1CCC2NCOC2C1 + hydrogen atom ([H]) | 98.7 |
| C-H | [CH]1CCCC2NCOC12 + hydrogen atom ([H]) | 99.3 |
| C-H | C1CCC2NCO[C]2C1 + hydrogen atom ([H]) | 93.5 |
| C-H | [CH]1NC2CCCCC2O1 + hydrogen atom ([H]) | 93.8 |
| N-H | C1CCC2OC[N]C2C1 + hydrogen atom ([H]) | 92.4 |
| C-H | C1CCC2OCN[C]2C1 + hydrogen atom ([H]) | 94.3 |
| C-H | [CH]1CCCC2OCNC12 + hydrogen atom ([H]) | 98.3 |

## NNC#Cn1ccnc1

| bond | radicals formed | enthalpy of homolysis (kcal/mol) |
| --- | --- | --- |
| N-N | amino radical ([NH2]) + [NH]C#Cn1ccnc1 | 46.2 |
| C-N | [NH]N + [C]#Cn1ccnc1 | 93.5 |
| C-N | [C]#CNN + C1=CN=C[N]1 | 91.8 |
| N-H | [NH]NC#Cn1ccnc1 + hydrogen atom ([H]) | 83.5 |
| N-H | N[N]C#Cn1ccnc1 + hydrogen atom ([H]) | 74.4 |
| C-H | NNC#Cn1[c]cnc1 + hydrogen atom ([H]) | 121.3 |
| C-H | NNC#Cn1c[c]nc1 + hydrogen atom ([H]) | 117.4 |
| C-H | NNC#Cn1[c]ncc1 + hydrogen atom ([H]) | 117.8 |

## CC(F)C=O

| bond | radicals formed | enthalpy of homolysis (kcal/mol) |
| --- | --- | --- |
| C-C | methyl radical ([CH3]) + O=C[CH]F | 82.7 |
| C-F | C[CH]C=O + fluorine atom ([F]) | 102.1 |
| C-C | C[CH]F + formyl radical ([CH]=O) | 81.6 |
| C-H | [CH2]C(F)C=O + hydrogen atom ([H]) | 102.9 |
| C-H | C[C](F)C=O + hydrogen atom ([H]) | 85.9 |
| C-H | CC(F)[C]=O + hydrogen atom ([H]) | 89.9 |

## CCc1cccc(S)c1

| bond | radicals formed | enthalpy of homolysis (kcal/mol) |
| --- | --- | --- |
| C-C | methyl radical ([CH3]) + [CH2]c1cccc(S)c1 | 77.7 |
| C-C | ethyl radical ([CH2]C) + Sc1c[c]ccc1 | 102.3 |
| C-S | CCc1c[c]ccc1 + sulfanyl radical ([SH]) | 87.7 |
| C-H | [CH2]Cc1cccc(S)c1 + hydrogen atom ([H]) | 101.8 |
| C-H | C[CH]c1cccc(S)c1 + hydrogen atom ([H]) | 87.4 |
| C-H | CCc1[c]ccc(S)c1 + hydrogen atom ([H]) | 113.2 |
| C-H | CCc1c[c]cc(S)c1 + hydrogen atom ([H]) | 112.4 |
| C-H | CCc1cc[c]c(S)c1 + hydrogen atom ([H]) | 113.1 |
| S-H | CCc1cccc([S])c1 + hydrogen atom ([H]) | 80.3 |
| C-H | CCc1[c]c(S)ccc1 + hydrogen atom ([H]) | 112.7 |